Conformers (computed, gas phase, atoms numbered as in the SMILES, hydrogens last, ±0.1 kcal/mol)

CS(=O)(=O)C/C=C\c1cccs1

conformer,shape,ΔE (kcal/mol)
1,C1-S2-C5-C6 -56°; S2-C5-C6-C7 -103°; C6-C7-C8-C9 38°,0.00
2,C1-S2-C5-C6 175°; S2-C5-C6-C7 109°; C6-C7-C8-C9 -43°,0.06
3,C1-S2-C5-C6 -66°; S2-C5-C6-C7 111°; C6-C7-C8-C9 46°,0.14
4,C1-S2-C5-C6 -64°; S2-C5-C6-C7 117°; C6-C7-C8-C9 -29°,0.74

C=C/C=C(/C(=O)CC)c1ccc(C)cc1

conformer,shape,ΔE (kcal/mol)
1,C1-C2-C3-C4 180°; C3-C4-C5-O6 -2°; C4-C5-C7-C8 -179°; C3-C4-C9-C10 -88°,0.00
2,C1-C2-C3-C4 -179°; C3-C4-C5-O6 13°; C4-C5-C7-C8 74°; C3-C4-C9-C10 64°,0.81
3,C1-C2-C3-C4 180°; C3-C4-C5-O6 180°; C4-C5-C7-C8 -180°; C3-C4-C9-C10 -91°,1.03
4,C1-C2-C3-C4 -179°; C3-C4-C5-O6 12°; C4-C5-C7-C8 -103°; C3-C4-C9-C10 76°,1.34
5,C1-C2-C3-C4 180°; C3-C4-C5-O6 -179°; C4-C5-C7-C8 81°; C3-C4-C9-C10 -89°,2.00

C=C/C=C(\C(=O)CC)c1ccc(C)cc1

conformer,shape,ΔE (kcal/mol)
1,C1-C2-C3-C4 178°; C3-C4-C5-O6 52°; C4-C5-C7-C8 -176°; C3-C4-C9-C10 38°,0.00
2,C1-C2-C3-C4 180°; C3-C4-C5-O6 41°; C4-C5-C7-C8 172°; C3-C4-C9-C10 -135°,0.00
3,C1-C2-C3-C4 180°; C3-C4-C5-O6 43°; C4-C5-C7-C8 60°; C3-C4-C9-C10 43°,0.33

C#CCC(Cl)CC#C

conformer,shape,ΔE (kcal/mol)
1,C2-C3-C4-Cl5 -174°; C3-C4-C6-C7 57°,0.00
2,C2-C3-C4-Cl5 -175°; C3-C4-C6-C7 -174°,0.42
3,C2-C3-C4-Cl5 -66°; C3-C4-C6-C7 54°,1.35
4,C2-C3-C4-Cl5 -64°; C3-C4-C6-C7 -174°,1.86
5,C2-C3-C4-Cl5 -167°; C3-C4-C6-C7 -74°,2.76

15
C#CCC(Cl)CC#C conformer 1, 0.00 kcal/mol
C -0.819 2.595 -0.941
C -0.029 1.850 -0.417
C 0.891 0.930 0.247
C 0.136 -0.037 1.154
Cl 1.329 -1.009 2.068
C -0.822 -0.954 0.400
C -0.167 -1.742 -0.641
C 0.385 -2.375 -1.504
H -1.499 3.260 -1.413
H 1.450 0.356 -0.494
H 1.609 1.491 0.843
H -0.426 0.519 1.901
H -1.591 -0.325 -0.054
H -1.313 -1.617 1.112
H 0.866 -2.943 -2.260

15
C#CCC(Cl)CC#C conformer 2, 0.42 kcal/mol
C -1.199 -1.038 -2.602
C -1.170 -0.136 -1.803
C -1.117 0.930 -0.805
C -0.487 0.444 0.498
Cl -0.612 1.759 1.704
C 0.971 0.045 0.314
C 1.554 -0.555 1.509
C 2.019 -1.060 2.499
H -1.233 -1.825 -3.313
H -0.542 1.775 -1.187
H -2.124 1.292 -0.599
H -1.056 -0.389 0.903
H 1.544 0.926 0.022
H 1.019 -0.669 -0.511
H 2.431 -1.499 3.373

15
C#CCC(Cl)CC#C conformer 3, 1.35 kcal/mol
C 1.299 -2.989 1.118
C 0.639 -2.056 0.738
C -0.147 -0.926 0.253
C 0.699 0.125 -0.455
Cl 1.815 0.898 0.709
C -0.153 1.190 -1.140
C -1.106 1.838 -0.242
C -1.899 2.353 0.504
H 1.879 -3.807 1.464
H -0.898 -1.286 -0.455
H -0.681 -0.454 1.077
H 1.337 -0.349 -1.198
H -0.697 0.710 -1.957
H 0.504 1.939 -1.580
H -2.591 2.816 1.163

15
C#CCC(Cl)CC#C conformer 4, 1.86 kcal/mol
C 1.243 0.506 3.312
C 1.248 0.236 2.138
C 1.235 -0.071 0.712
C -0.162 -0.024 0.103
Cl -1.180 -1.298 0.831
C -0.102 -0.213 -1.408
C -1.398 -0.048 -2.056
C -2.473 0.106 -2.577
H 1.239 0.736 4.348
H 1.859 0.655 0.184
H 1.665 -1.059 0.541
H -0.648 0.918 0.346
H 0.301 -1.203 -1.628
H 0.597 0.523 -1.814
H -3.423 0.234 -3.033

Cc1ncc(NC(=O)NCc2cnsn2)cc1C#N

conformer,shape,ΔE (kcal/mol)
1,C4-C5-N6-C7 -175°; C5-N6-C7-O8 1°; N6-C7-N9-C10 171°; C7-N9-C10-C11 -75°; N9-C10-C11-C12 90°,0.00
2,C4-C5-N6-C7 174°; C5-N6-C7-O8 -1°; N6-C7-N9-C10 -171°; C7-N9-C10-C11 74°; N9-C10-C11-C12 -93°,0.00
3,C4-C5-N6-C7 173°; C5-N6-C7-O8 3°; N6-C7-N9-C10 171°; C7-N9-C10-C11 -76°; N9-C10-C11-C12 86°,0.07
4,C4-C5-N6-C7 169°; C5-N6-C7-O8 3°; N6-C7-N9-C10 -173°; C7-N9-C10-C11 167°; N9-C10-C11-C12 170°,0.26
5,C4-C5-N6-C7 -15°; C5-N6-C7-O8 4°; N6-C7-N9-C10 -20°; C7-N9-C10-C11 87°; N9-C10-C11-C12 92°; hydrogen bond N6-H···N15 2.05 Å,1.34

COc1cccc(OCC#N)c1

conformer,shape,ΔE (kcal/mol)
1,C1-O2-C3-C4 180°; C6-C7-O8-C9 5°; C7-O8-C9-C10 -74°,0.00
2,C1-O2-C3-C4 0°; C6-C7-O8-C9 -175°; C7-O8-C9-C10 -75°,0.12
3,C1-O2-C3-C4 1°; C6-C7-O8-C9 -8°; C7-O8-C9-C10 76°,0.38
4,C1-O2-C3-C4 180°; C6-C7-O8-C9 0°; C7-O8-C9-C10 180°,0.51
5,C1-O2-C3-C4 1°; C6-C7-O8-C9 180°; C7-O8-C9-C10 -179°,0.60